Geometry and vibrations, computed (gas phase, Å, at the energy minimum)

CN(C)CNS(=O)(=O)Cn1nnnc1CO, C6H14N6O3S:

30
CN(C)CNS(=O)(=O)Cn1nnnc1CO
C 0.5929 3.2005 1.7492
N -0.4902 2.2987 2.0984
C 0.8996 -2.8529 -2.8877
H -0.0866 2.3069 4.1377
C -1.1131 -1.4696 -0.7391
H -1.6973 0.8211 1.3344
S 0.0163 -1.0983 0.6130
H 1.1414 -3.1868 -0.9951
C 0.2960 -1.4786 -2.8692
O -0.6824 -1.4736 1.7945
H -1.1255 2.0201 0.1531
N -0.2003 0.5274 -3.4195
H 0.8805 0.8073 -0.0896
H -1.0500 0.9325 3.5762
N 0.5428 -0.5531 -3.7699
H 0.4601 -3.4038 -3.7172
N -0.5922 -0.9804 -1.9857
H -2.0541 -0.9661 -0.5346
H 0.6931 0.9693 3.2700
N 0.2272 0.4914 0.6118
H 0.7211 3.9298 2.5463
H 1.5508 2.6801 1.6109
N -0.8759 0.2947 -2.3520
O 1.2777 -1.6816 0.2587
H 1.9639 -2.7364 -3.0980
C -0.2129 1.5841 3.3342
H -1.2374 -2.5473 -0.7654
O 0.6591 -3.5996 -1.7231
H 0.3455 3.7345 0.8325
C -0.8498 1.4299 1.0251

Harmonic vibrations (cm^-1): 24, 31, 41, 70, 80, 102, 142, 153, 209, 217, 235, 244, 263, 277, 307, 325, 377, 390, 414, 447, 478, 483, 523, 560, 606, 618, 682, 720, 731, 756, 785, 852, 874, 920, 994, 1003, 1011, 1040, 1075, 1083, 1095, 1113, 1124, 1124, 1185, 1193, 1228, 1246, 1264, 1291, 1331, 1334, 1337, 1366, 1377, 1398, 1409, 1440, 1445, 1450, 1454, 1470, 1488, 1490, 1492, 1502, 1503, 1514, 1530, 1563, 2967, 2989, 3056, 3072, 3079, 3090, 3107, 3111, 3126, 3134, 3136, 3184, 3592, 3728
Zero-point energy: 6.526 eV
Entropy at 298.15 K (vibrations below 60 cm^-1 counted as 60): 540.6 J/(mol K)
Rotational constants (GHz): 0.861, 0.325, 0.264

C=C(/C=C\S(C)(=O)=O)CC#N, C7H9NO2S:

20
C=C(/C=C\S(C)(=O)=O)CC#N
N 4.1809 0.2157 -0.4874
S -1.4254 0.0634 1.4691
H 0.1935 -1.5153 -1.7971
C -1.6036 0.8227 -0.1155
H -1.5674 -2.1418 2.1349
C -0.6288 0.9065 -1.0223
H -0.7977 -1.9956 0.5264
C -1.6149 -1.6622 1.1593
C 1.7780 1.2370 -0.3398
H -2.5767 1.2684 -0.2677
H 1.7679 2.1959 -0.8614
H -2.5826 -1.8361 0.6976
C 0.9828 -0.9093 -1.3751
O -0.0863 0.2791 1.9356
H -0.8422 1.4647 -1.9290
C 3.1251 0.6797 -0.4146
C 0.7299 0.3180 -0.9231
H 1.5285 1.4287 0.7044
O -2.5418 0.5042 2.2492
H 1.9808 -1.3236 -1.3435

Harmonic vibrations (cm^-1): 41, 51, 88, 129, 151, 174, 208, 231, 300, 330, 357, 376, 411, 430, 490, 529, 558, 620, 715, 732, 778, 822, 887, 942, 948, 970, 978, 979, 988, 994, 1167, 1186, 1233, 1263, 1349, 1360, 1376, 1388, 1450, 1459, 1464, 1471, 1655, 1704, 2303, 3054, 3060, 3102, 3137, 3149, 3165, 3180, 3202, 3244
Zero-point energy: 4.112 eV
Entropy at 298.15 K (vibrations below 60 cm^-1 counted as 60): 450.3 J/(mol K)
Rotational constants (GHz): 2.002, 0.552, 0.532

C#CCOC(=O)C[Si](C)(C)C, C8H14O2Si:

25
C#CCOC(=O)C[Si](C)(C)C
H 0.5505 -0.6820 1.5620
H -0.2167 2.2883 -0.2623
C -0.3265 1.3728 -0.8418
H 1.4787 0.7947 1.8099
H 1.9171 -1.8821 -1.5229
Si 1.2260 0.3040 -0.6048
C -2.9195 0.0828 1.3973
C -1.5449 0.6324 -0.4248
C 1.0354 -1.2465 -1.6169
H 3.6074 0.7498 -1.0910
C 2.6790 1.3125 -1.1992
H -3.2811 0.6199 2.2690
C -2.0438 -2.3336 2.1036
H 2.7816 2.2365 -0.6289
H -3.7138 -0.0015 0.6593
H 0.8984 -1.0140 -2.6735
H -1.6930 -3.2959 2.3826
H 2.3064 -0.7015 1.3737
H 2.5719 1.5773 -2.2518
O -1.8551 0.8853 0.8742
C 1.4062 -0.1087 1.2031
H -0.4136 1.6127 -1.9006
O -2.1704 -0.1404 -1.1049
C -2.4461 -1.2460 1.7789
H 0.1657 -1.8170 -1.2901

Harmonic vibrations (cm^-1): 12, 51, 55, 76, 115, 142, 158, 168, 173, 180, 217, 221, 228, 274, 282, 331, 409, 531, 588, 639, 655, 681, 682, 687, 698, 715, 722, 740, 808, 822, 857, 876, 879, 899, 951, 1037, 1062, 1116, 1161, 1272, 1291, 1295, 1301, 1310, 1402, 1451, 1456, 1458, 1461, 1470, 1471, 1477, 1482, 1787, 2182, 3028, 3028, 3031, 3069, 3089, 3110, 3112, 3114, 3114, 3116, 3120, 3136, 3145, 3464
Zero-point energy: 5.464 eV
Entropy at 298.15 K (vibrations below 60 cm^-1 counted as 60): 510.4 J/(mol K)
Rotational constants (GHz): 1.492, 0.593, 0.541

CC(C)[C@@]1(C(F)F)C[C@@H](O)CS1, C8H14F2OS:

26
CC(C)[C@@]1(C(F)F)C[C@@H](O)CS1
H 0.1119 2.2509 -0.6237
C -1.0515 -0.8555 -0.5175
H -0.4949 -2.1046 -2.2318
H 1.0878 -0.6612 -2.3477
H -2.5648 -1.6696 0.7695
H -0.9567 -1.6736 1.4850
H 0.8482 2.7721 1.5506
F 1.7052 1.1783 -1.9558
C 0.7029 0.2585 -1.9157
H 0.0662 -2.7113 -0.6673
H 0.0953 0.2452 2.4702
C 0.7038 1.7079 1.3679
H -1.8009 -0.3368 -1.1215
H 2.6044 0.8873 2.0336
O 0.0790 1.2065 2.5342
H -1.1913 1.5802 0.3453
C 0.1715 0.0890 -0.4964
H -1.6301 -2.8418 -1.1161
H 2.6268 1.5344 0.3705
F -0.2827 0.7363 -2.7282
H -1.8814 -0.1701 1.3872
C -1.6440 -1.0956 0.8664
C -0.7521 -2.2004 -1.1785
C -0.1346 1.4826 0.1078
C 2.0330 1.0114 1.1170
S 1.5489 -0.6204 0.4949

Harmonic vibrations (cm^-1): 74, 99, 108, 151, 181, 206, 225, 249, 256, 283, 330, 365, 383, 404, 432, 446, 460, 524, 552, 576, 667, 717, 773, 864, 872, 898, 935, 938, 946, 978, 1005, 1049, 1079, 1086, 1110, 1134, 1161, 1178, 1202, 1216, 1232, 1278, 1307, 1316, 1352, 1359, 1369, 1381, 1407, 1416, 1428, 1434, 1472, 1489, 1498, 1507, 1522, 1528, 3034, 3039, 3043, 3076, 3079, 3093, 3108, 3114, 3119, 3128, 3134, 3136, 3147, 3769
Zero-point energy: 5.916 eV
Entropy at 298.15 K (vibrations below 60 cm^-1 counted as 60): 453.7 J/(mol K)
Rotational constants (GHz): 1.004, 0.794, 0.614

CS(=O)(=O)[C@@H]1C=CCC[C@@H]1OC(F)(F)F, C8H11F3O3S:

26
CS(=O)(=O)[C@@H]1C=CCC[C@@H]1OC(F)(F)F
H 1.4259 -0.9477 2.1321
O 1.0597 3.2100 -0.7580
H -1.5711 1.1109 -1.7136
H -0.6433 0.4510 1.8387
H 1.9008 -2.8112 0.6539
C -0.7573 1.7945 -1.9208
H 2.2498 0.8079 -1.3598
H -0.0029 1.3365 -2.5542
S -0.0041 2.3111 -0.4107
F -2.8911 -0.0146 1.3915
H 1.3975 1.3760 1.0755
F -2.2652 -2.0502 1.1543
O -1.0275 2.7220 0.5055
H -0.0232 -1.9419 2.0927
C 1.8672 -1.1463 -0.6725
H 2.5278 -1.5898 -1.4066
C 0.6156 -1.3003 1.4903
F -3.1663 -1.0088 -0.5008
O -1.1641 -0.4528 0.0528
C 1.1897 -2.0635 0.3014
H -1.1189 2.7158 -2.3726
C 1.7053 0.1780 -0.6682
C 0.7999 0.8699 0.3085
C -0.1548 -0.0754 1.0218
C -2.3453 -0.8676 0.5284
H 0.3959 -2.6132 -0.2095

Harmonic vibrations (cm^-1): 13, 42, 66, 93, 116, 165, 170, 199, 227, 232, 284, 318, 343, 353, 431, 439, 467, 474, 522, 557, 601, 616, 643, 660, 704, 727, 790, 828, 866, 908, 925, 954, 978, 980, 997, 1016, 1024, 1060, 1096, 1118, 1158, 1192, 1196, 1218, 1247, 1266, 1278, 1301, 1325, 1353, 1354, 1369, 1383, 1390, 1414, 1436, 1454, 1467, 1484, 1498, 1699, 3025, 3043, 3053, 3070, 3085, 3116, 3125, 3167, 3168, 3188, 3207
Zero-point energy: 5.315 eV
Entropy at 298.15 K (vibrations below 60 cm^-1 counted as 60): 498.5 J/(mol K)
Rotational constants (GHz): 0.751, 0.484, 0.358

S[C@@H]1CO[C@@H](Cc2ccccc2)C1, C11H14OS:

27
S[C@@H]1CO[C@@H](Cc2ccccc2)C1
H 0.7236 -1.8494 0.6763
C 1.0819 0.6418 -0.7024
H 2.8674 1.6200 2.0202
H 1.8221 -1.1310 -1.6420
O -1.4783 -0.7022 -1.4290
H 1.3911 3.5959 1.8009
S -2.0114 -1.6144 2.4103
C 2.0216 0.6092 0.3276
C 2.1334 1.6644 1.2279
H -2.5034 -2.7503 1.8994
C 1.3057 2.7738 1.1047
C 0.2634 1.7676 -0.8233
H -0.8281 -0.0545 1.1404
H 2.6760 -0.2484 0.4250
C 0.3736 2.8244 0.0723
C 0.9114 -0.5286 -1.6289
C -1.2854 -1.0083 0.8751
H -2.9609 -1.6502 -0.3259
H -0.2665 -2.2876 -1.9336
H -0.4672 1.8020 -1.6194
C -2.2749 -0.7976 -0.2596
H -0.5939 -2.9518 0.2673
H 0.7350 -0.1784 -2.6469
C -0.2565 -1.9165 0.2091
H -2.8553 0.1173 -0.1616
H -0.2664 3.6893 -0.0353
C -0.2581 -1.4364 -1.2484

Harmonic vibrations (cm^-1): 36, 52, 84, 106, 159, 205, 239, 243, 303, 354, 396, 416, 431, 484, 499, 618, 629, 709, 719, 761, 795, 807, 848, 863, 891, 920, 928, 946, 975, 989, 1000, 1007, 1019, 1049, 1056, 1092, 1094, 1110, 1137, 1173, 1195, 1200, 1215, 1234, 1264, 1279, 1302, 1325, 1333, 1340, 1347, 1365, 1393, 1406, 1481, 1487, 1492, 1522, 1533, 1630, 1653, 2690, 2995, 3028, 3045, 3060, 3082, 3093, 3114, 3125, 3166, 3180, 3190, 3199, 3207
Zero-point energy: 6.156 eV
Entropy at 298.15 K (vibrations below 60 cm^-1 counted as 60): 454.1 J/(mol K)
Rotational constants (GHz): 1.014, 0.528, 0.444